Distorted molecules: calculated positions (Å), displacements from the relaxed shape (Å), forces (kcal/mol/Å, ±0.2) and work on the way back, half of force times distance (kcal/mol); atoms in the order of the SMILES, hydrogens last

O=[N+]([O-])c1ccc(/C=C/[C@H](O)C(F)(F)F)cc1:

{"atoms": ["O", "N", "O", "C", "C", "C", "C", "C", "C", "C", "O", "C", "F", "F", "F", "C", "C", "H", "H", "H", "H", "H", "H", "H", "H"],
 "positions": [[1.079, 1.207, 5.193], [1.719, 1.63, 4.242], [2.6, 2.325, 4.317], [1.307, 1.198, 2.901], [0.217, 0.348, 2.775], [-0.166, -0.058, 1.507], [0.532, 0.374, 0.372], [0.174, -0.043, -0.987], [-0.645, -1.051, -1.295], [-0.962, -1.44, -2.703], [-0.304, -0.591, -3.604], [-2.467, -1.388, -2.948], [-3.105, -2.258, -2.157], [-2.735, -1.726, -4.219], [-2.983, -0.184, -2.737], [1.614, 1.243, 0.542], [2.014, 1.659, 1.803], [-0.311, 0.026, 3.658], [-1.025, -0.704, 1.403], [0.637, 0.507, -1.796], [-1.117, -1.656, -0.531], [-0.683, -2.488, -2.862], [-0.475, -0.902, -4.497], [2.153, 1.591, -0.329], [2.852, 2.323, 1.946]],
 "displacements": [[0.0, 0.0, 0.0], [0.0, 0.0, 0.0], [-0.076, -0.06, -0.007], [0.0, 0.0, 0.0], [0.0, 0.0, 0.0], [0.0, 0.0, 0.0], [0.0, 0.0, 0.0], [0.0, 0.0, 0.0], [0.0, 0.0, 0.0], [0.0, 0.0, 0.0], [0.0, 0.0, 0.0], [0.0, 0.0, 0.0], [0.0, 0.0, 0.0], [0.0, 0.0, 0.0], [0.0, 0.0, 0.0], [0.0, 0.0, 0.0], [0.0, 0.0, 0.0], [0.0, 0.0, 0.0], [0.0, 0.0, 0.0], [0.0, 0.0, 0.0], [0.0, 0.0, 0.0], [0.0, 0.0, 0.0], [0.0, 0.0, 0.0], [0.0, 0.0, 0.0], [0.0, 0.0, 0.0]],
 "forces": [[-17.0, -12.4, 11.3], [-135.4, -107.0, -17.0], [161.4, 127.1, 12.4], [-8.9, -7.5, -6.2], [0.6, 0.2, -2.3], [0.0, -0.1, -0.1], [-0.1, 0.2, 0.8], [0.2, 0.1, 0.3], [-0.2, -0.2, -0.1], [-0.7, -0.4, 0.1], [0.3, 0.2, -0.9], [0.1, -0.5, 0.9], [0.4, 0.3, -0.4], [-0.2, 0.0, -0.3], [-0.1, 0.3, -0.1], [0.1, -0.2, -0.8], [-0.9, -0.6, 2.2], [0.0, 0.0, 0.6], [0.0, 0.0, -0.2], [0.0, -0.1, -0.2], [0.1, 0.2, -0.2], [0.1, 0.0, 0.0], [0.1, 0.2, 0.6], [0.0, 0.0, -0.1], [0.2, 0.2, -0.5]],
 "work": [[0.0], [0.0], [10.0], [0.0], [0.0], [0.0], [0.0], [0.0], [0.0], [0.0], [0.0], [0.0], [0.0], [0.0], [0.0], [0.0], [0.0], [0.0], [0.0], [0.0], [0.0], [0.0], [0.0], [0.0], [0.0]]}

Sum of the work: 10.0 kcal/mol. Energy above the relaxed shape: 8.9 kcal/mol

NC(=O)[C@H]1C[C@@H]1/C=C\Br:

{"atoms": ["N", "C", "O", "C", "C", "C", "C", "C", "Br", "H", "H", "H", "H", "H", "H", "H", "H"],
 "positions": [[-1.859, 0.739, -2.152], [-0.899, 1.129, -1.271], [-0.813, 2.272, -0.863], [0.053, 0.061, -0.857], [1.442, 0.497, -0.49], [0.495, 0.1, 0.6], [0.693, -1.18, 1.288], [0.351, -1.477, 2.539], [-0.493, -0.266, 3.709], [-2.575, 1.401, -2.386], [-1.995, -0.225, -2.381], [-0.091, -1.112, -1.39], [2.25, -0.18, -0.724], [1.644, 1.551, -0.595], [0.066, 0.908, 1.173], [1.173, -1.973, 0.722], [0.534, -2.44, 2.988]],
 "displacements": [[0.0, 0.0, 0.0], [0.0, 0.0, 0.0], [0.0, 0.0, 0.0], [0.0, 0.0, 0.0], [0.0, 0.0, 0.0], [0.0, 0.0, 0.0], [0.0, 0.0, 0.0], [0.0, 0.0, 0.0], [0.0, 0.0, 0.0], [0.0, 0.0, 0.0], [0.0, 0.0, 0.0], [-0.024, -0.195, -0.089], [0.0, 0.0, 0.0], [0.0, 0.0, 0.0], [0.0, 0.0, 0.0], [0.0, 0.0, 0.0], [0.0, 0.0, 0.0]],
 "forces": [[1.0, -0.2, 1.0], [-4.4, -3.1, -5.1], [1.6, -0.8, 1.0], [-7.0, -77.7, -32.9], [0.6, -2.5, -1.8], [-0.8, -3.1, -1.4], [0.6, -1.0, 0.8], [0.2, -0.2, -0.2], [-0.1, 0.1, 0.2], [-0.7, 1.0, -0.2], [0.4, 0.0, 0.3], [10.2, 85.5, 38.6], [-0.2, 0.3, 0.2], [-0.1, 0.5, -0.5], [-0.9, 0.2, 0.1], [-0.2, 0.6, 0.0], [-0.2, 0.3, -0.1]],
 "work": [[0.0], [0.0], [0.0], [0.0], [0.0], [0.0], [0.0], [0.0], [0.0], [0.0], [0.0], [10.2], [0.0], [0.0], [0.0], [0.0], [0.0]]}

Sum of the work: 10.2 kcal/mol. Energy above the relaxed shape: 12.5 kcal/mol